Computed bond dissociation enthalpies of c1cnc2n[nH]nc2c1 (gas phase, 298.15 K, ±0.02 eV)

bond	radicals formed	bond dissociation enthalpy (eV)
N-H	c1cnc2c(c1)=N[N]N=2 + hydrogen atom, [H]	4.606
C-H	[c]1ccc2n[nH]nc2n1 + hydrogen atom, [H]	4.645
C-H	[c]1ccnc2n[nH]nc12 + hydrogen atom, [H]	4.920
C-H	[c]1cnc2n[nH]nc2c1 + hydrogen atom, [H]	4.935